Calculated molecules in contact (isolated molecules, best geometry found, against the relaxed molecules far apart, ±0.004 eV)

pair	binding energy (eV)	closest contact
ClC[C@@H]1CCN1 with OC=O	0.485	N···H 1.68 Å
C#C[C@@H]1CCO1 with C#N	0.283	O···H 2.02 Å
Br with Clc1ccccc1	0.143	H···C 2.67 Å
F[SiH2]OCCCl with CSC	0.188	F···H 2.52 Å
CC(=N)C(N)=O with Cc1ccccc1	0.250	O···H 2.47 Å
CCC(=S)CBr with C#C	0.140	H···H 2.76 Å
C=C=CCCN with NC=O	0.284	N···H 2.07 Å
C#C[C@@H](Cl)CO with Clc1ccccc1	0.171	H···Cl 2.51 Å
CC#CCSC with Clc1ccccc1	0.201	H···H 2.53 Å
N/C=N/CN with CNC(C)=O	0.395	H···O 1.92 Å
CC#CC(C)=O with CC(=O)O	0.387	O···H 1.84 Å
O[C@@H](F)Cl with CC#N	0.353	H···N 1.87 Å

19
ClC[C@@H]1CCN1 and OC=O, binding energy 0.485 eV
Cl 1.938 2.075 1.667
C 1.603 0.577 0.760
C 0.119 0.432 0.570
C -0.747 0.161 1.813
C -1.332 -1.033 1.040
N -0.302 -0.876 -0.039
H 2.007 -0.245 1.349
H 2.109 0.646 -0.198
H -0.248 1.253 -0.045
H -0.145 -0.141 2.669
H -1.433 0.945 2.115
H -2.326 -0.855 0.635
H -1.316 -2.000 1.536
H 0.436 -1.563 0.073
O -0.851 -0.422 -2.630
C 0.119 0.348 -3.080
O 1.067 0.739 -2.439
H -0.665 -0.647 -1.661
H -0.034 0.605 -4.134

15
C#C[C@@H]1CCO1 and C#N, binding energy 0.283 eV
C -1.168 -1.330 1.936
C -0.583 -0.392 1.457
C 0.123 0.723 0.847
C -0.649 1.612 -0.145
C 0.491 1.290 -1.115
O 1.035 0.300 -0.203
H -1.678 -2.161 2.358
H 0.666 1.287 1.606
H -1.604 1.185 -0.433
H -0.771 2.650 0.144
H 1.202 2.100 -1.272
H 0.217 0.844 -2.069
C 0.914 -2.680 -1.027
N 0.774 -3.760 -1.407
H 1.031 -1.668 -0.679

14
Br and Clc1ccccc1, binding energy 0.143 eV
Br 2.623 0.032 2.103
H 1.437 -0.049 1.328
Cl 1.384 0.873 -2.649
C 0.405 0.380 -1.312
C 0.261 -0.975 -1.038
C -0.526 -1.366 0.041
C -1.158 -0.413 0.833
C -1.001 0.940 0.545
C -0.217 1.345 -0.530
H 0.760 -1.704 -1.658
H -0.637 -2.417 0.263
H -1.763 -0.721 1.673
H -1.484 1.685 1.161
H -0.084 2.391 -0.760